Bond strengths, computed (gas phase, 298.15 K, ±0.03 eV)

FC(F)(F)c1ccc(C2CC2CCl)cc1:

bond	radicals formed	bond dissociation enthalpy (eV)
C-F	fluorine atom, [F] + F[C](F)c1ccc(C2CC2CCl)cc1	5.171
C-C	F[C](F)F + ClCC1CC1c1cc[c]cc1	4.819
C-C	FC(F)(F)c1cc[c]cc1 + ClCC1[CH]C1	4.915
C-C	FC(F)(F)c1ccc(C2[CH]C2)cc1 + [CH2]Cl	4.213
C-Cl	[CH2]C1CC1c1ccc(C(F)(F)F)cc1 + chlorine atom, [Cl]	3.529
C-H	FC(F)(F)c1[c]cc(C2CC2CCl)cc1 + hydrogen atom, [H]	4.945
C-H	FC(F)(F)c1c[c]c(C2CC2CCl)cc1 + hydrogen atom, [H]	4.877
C-H	FC(F)(F)c1ccc([C]2CC2CCl)cc1 + hydrogen atom, [H]	4.224
C-H	FC(F)(F)c1ccc(C2[CH]C2CCl)cc1 + hydrogen atom, [H]	4.731
C-H	FC(F)(F)c1ccc(C2C[C]2CCl)cc1 + hydrogen atom, [H]	4.652
C-H	FC(F)(F)c1ccc(C2CC2[CH]Cl)cc1 + hydrogen atom, [H]	4.105

FC(F)(F)c1ccc(C2CC2c2ccco2)cc1:

bond	radicals formed	bond dissociation enthalpy (eV)
C-F	fluorine atom, [F] + F[C](F)c1ccc(C2CC2c2ccco2)cc1	5.131
C-C	F[C](F)F + [c]1ccc(C2CC2c2ccco2)cc1	4.808
C-C	FC(F)(F)c1cc[c]cc1 + [CH]1CC1c1ccco1	4.882
C-C	FC(F)(F)c1ccc(C2[CH]C2)cc1 + [c]1ccco1	5.231
C-H	FC(F)(F)c1[c]cc(C2CC2c2ccco2)cc1 + hydrogen atom, [H]	4.903
C-H	FC(F)(F)c1c[c]c(C2CC2c2ccco2)cc1 + hydrogen atom, [H]	4.926
C-H	FC(F)(F)c1ccc([C]2CC2c2ccco2)cc1 + hydrogen atom, [H]	4.241
C-H	FC(F)(F)c1ccc(C2[CH]C2c2ccco2)cc1 + hydrogen atom, [H]	4.675
C-H	FC(F)(F)c1ccc(C2C[C]2c2ccco2)cc1 + hydrogen atom, [H]	4.122
C-H	FC(F)(F)c1ccc(C2CC2c2[c]cco2)cc1 + hydrogen atom, [H]	5.198
C-H	FC(F)(F)c1ccc(C2CC2c2c[c]co2)cc1 + hydrogen atom, [H]	5.196
C-H	FC(F)(F)c1ccc(C2CC2c2cc[c]o2)cc1 + hydrogen atom, [H]	5.194